Isomers of C12H9F3N2S, computed (isolated molecules, 298.15 K, ±1.2 kJ/mol)

isomer: relative enthalpy (kJ/mol)
FC(F)(F)c1cccc(/C=C\c2c[nH]c(S)n2)c1: 14.7
FC(F)(F)c1cccc(/C=C/c2c[nH]c(S)n2)c1: 0.0